Computed heats of reaction (isolated molecules, 298.15 K, machine-learned potential, ±0.03 eV)

reaction: ΔH (eV); Gibbs energy of reaction (eV)
C=Cc1c[nH]c(-c2ccccc2)n1 + chlorine, ClCl ⇌ C=Cc1c[nH]c(-c2ccc(Cl)cc2)n1 + hydrogen chloride, Cl: -1.270; -1.252
C=Cc1c[nH]c(-c2ccccc2)n1 + nitric acid, O[N+](=O)[O-] ⇌ C=Cc1c[nH]c(-c2ccccc2[N+](=O)[O-])n1 + water, O: -1.170; -1.089
C=Cc1c[nH]c(-c2ccccc2)n1 + hydrogen chloride, Cl ⇌ ClCCc1c[nH]c(-c2ccccc2)n1: -0.555; -0.092
C=Cc1c[nH]c(-c2ccccc2)n1 + hydrogen bromide, Br ⇌ CC(Br)c1c[nH]c(-c2ccccc2)n1: -0.689; -0.221
C=Cc1c[nH]c(Br)n1 + hydrogen chloride, Cl ⇌ CC(Cl)c1c[nH]c(Br)n1: -0.611; -0.148
C=Cc1c[nH]c(Br)n1 + hydrogen chloride, Cl ⇌ C=Cc1c[nH]c(Cl)n1 + hydrogen bromide, Br: 0.032; 0.033
C=Cc1c[nH]c(Br)n1 + hydrogen, [H][H] ⇌ CCc1c[nH]c(Br)n1: -1.206; -0.848
C=Cc1c[nH]c(Br)n1 + bromine, BrBr ⇌ BrCC(Br)c1c[nH]c(Br)n1: -1.141; -0.649
C=Cc1c[nH]c(C#N)n1 + hydrogen, [H][H] ⇌ CCc1c[nH]c(C#N)n1: -1.226; -0.867
C=Cc1c[nH]c(C#N)n1 + methane, C ⇌ hydrogen cyanide, C#N + C=Cc1c[nH]c(C)n1: 0.131; 0.084
C=Cc1c[nH]c(C#N)n1 + hydrogen chloride, Cl ⇌ N#Cc1nc(CCCl)c[nH]1: -0.567; -0.112
C=Cc1c[nH]c(C#N)n1 + bromine, BrBr ⇌ N#Cc1nc(C(Br)CBr)c[nH]1: -1.119; -0.631